# Calculated reaction enthalpies from bond strengths (gas phase, 298.15 K, bond dissociation enthalpies in kJ/mol, machine-learned potential, ±2 kJ/mol)

CC(C)(Cl)CCl + [H][H] → CCl + CC(C)Cl: ΔH -22.4 kJ/mol
  broken: C-C in CC(C)(Cl)CCl 359.6, H-H in [H][H] 435.4
  formed: C-H in CCl 414.8, C-H in CC(C)Cl 402.6

O=S(=O)(O)OCC(O)CCl + CCl → C + O=S(=O)(O)OCC(O)(Cl)CCl: ΔH -26.6 kJ/mol
  broken: H-C in O=S(=O)(O)OCC(O)CCl 387.0, C-Cl in CCl 349.7
  formed: H-C in C 438.0, C-Cl in O=S(=O)(O)OCC(O)(Cl)CCl 325.3